Isomers of C9H17NO, computed (isolated molecules, 298.15 K, ±0.9 kJ/mol)

{"isomer": "C=C(CO/C=C/CC)N(C)C", "relative_enthalpy_kj_per_mol": 0.0}
{"isomer": "C=C(CO/C=C\\CC)N(C)C", "relative_enthalpy_kj_per_mol": 0.9}